Reaction enthalpies from bond strengths (calculated, isolated molecules, 298.15 K, bond dissociation enthalpies in kJ/mol, ±2 kJ/mol):

CC(=O)Nc1cc(N)cc(C2CC2)c1 + [H][H] → Nc1cccc(C2CC2)c1 + CC(N)=O
Broken: C-N in CC(=O)Nc1cc(N)cc(C2CC2)c1 460, H-H in [H][H] 435
Formed: C-H in Nc1cccc(C2CC2)c1 470, N-H in CC(N)=O 467
ΔH = 895 - 937 = -42 kJ/mol